# Isomers of C17H16N4S2 (calculated, gas phase, 298.15 K, ±0.014 eV)

isomer,ΔH relative to the lowest isomer listed (eV)
CSc1cc2cncc(C)c2c(/N=C\c2ccnnc2)c1SC,0.182
CSc1cc2cncc(C)c2c(/N=C/c2ccnnc2)c1SC,0.000